**Isomers of C8H14O2 (calculated, isolated molecules, 298.15 K, ±0.5 kcal/mol)**

isomer: ΔH relative to the lowest isomer listed (kcal/mol)
COC/C(=C\CO)C1CC1: 63.6
CC[C@@H](O)C(=O)CC1CC1: 32.2
CCC(=O)[C@@H](O)C1CCC1: 29.0
COC(=O)CCCC1CC1: 26.0
CCCC(=O)OCC1CC1: 23.7
CO[C@@H]1CCC[C@H]1C(C)=O: 21.4
CC(C)(C)C/C=C/C(=O)O: 3.2
CC(C)[C@@H]1COC(=O)[C@H]1C: 0.0